# Calculated reaction thermochemistry (isolated molecules, 298.15 K, ±0.6 kcal/mol)

reaction: type; reaction enthalpy (kcal/mol)
N#CC=C[N+](=O)[O-] + Br (hydrogen bromide) -> N#CCC(Br)[N+](=O)[O-]: addition of hydrogen bromide to the C=C bond; -13.2
N#CC=C[N+](=O)[O-] + O (water) -> N#CCC(O)[N+](=O)[O-]: addition of water to the C=C bond; -16.1
N#CC=C[N+](=O)[O-] + O (water) -> N#CC(O)C[N+](=O)[O-]: addition of water to the C=C bond; -9.8
N#CC=C[N+](=O)[O-] + [H][H] (hydrogen) -> N#CCC[N+](=O)[O-]: hydrogenation of the C=C bond; -32.1
N#CC=Cc1ccco1 + C (methane) -> C=Cc1ccco1 (2-vinylfuran) + CC#N (acetonitrile): exchange of groups with methane; 4.2
N#CC=Cc1ccco1 + C=CC=C (1,3-butadiene) -> N#CC1CC=CCC1c1ccco1: Diels-Alder reaction with 1,3-butadiene; -35.3
N#CC=Cc1ccco1 + [H][H] (hydrogen) -> N#CCCc1ccco1: hydrogenation of the C=C bond; -24.7
N#CC=Cc1ccco1 + O (water) -> N#CCC(O)c1ccco1: addition of water to the C=C bond; -4.5
N#CCC=CC(F)(F)F + BrBr (bromine) -> N#CCC(Br)C(Br)C(F)(F)F: addition of bromine to the C=C bond; -22.0
N#CCC=CC(F)(F)F + O (water) -> NC(=O)CC=CC(F)(F)F: addition of water to the C≡N bond; -18.1
N#CCC=CC(F)(F)F + Cl (hydrogen chloride) -> N#CCC(Cl)CC(F)(F)F: addition of hydrogen chloride to the C=C bond; -15.5
N#CCC=CC(F)(F)F + O (water) -> N#CCC(O)CC(F)(F)F: addition of water to the C=C bond; -13.9